**Reaction enthalpies from bond strengths, computed (gas phase, 298.15 K, bond dissociation enthalpies in kcal/mol, ±0.5 kcal/mol)**

CC(C)OC(=O)CC=O + hydrogen chloride (Cl) -> CC(CCl)OC(=O)CC=O + hydrogen ([H][H]); broken C-H in CC(C)OC(=O)CC=O 102.8, Cl-H in hydrogen chloride (Cl) 103.0; formed C-Cl in CC(CCl)OC(=O)CC=O 84.8, H-H in hydrogen ([H][H]) 104.1; ΔH 205.8 - 188.9 = 16.9 kcal/mol

CC(C)OC(=O)CCO + hydrogen fluoride (F) -> CC(C)F + O=C(O)CCO; broken C-O in CC(C)OC(=O)CCO 92.7, F-H in hydrogen fluoride (F) 136.3; formed C-F in CC(C)F 115.3, O-H in O=C(O)CCO 111.3; ΔH 229.0 - 226.6 = 2.4 kcal/mol

CC(C)OC(=O)CCl + methane (C) -> chloromethane (CCl) + CC(=O)OC(C)C; broken Cl-C in CC(C)OC(=O)CCl 76.5, C-H in methane (C) 104.7; formed Cl-C in chloromethane (CCl) 83.6, C-H in CC(=O)OC(C)C 98.5; ΔH 181.2 - 182.1 = -0.9 kcal/mol

CC(C)OC(=O)CS + chloromethane (CCl) -> methanethiol (CS) + CC(C)OC(=O)CCl; broken S-C in CC(C)OC(=O)CS 69.3, C-Cl in chloromethane (CCl) 83.6; formed S-C in methanethiol (CS) 74.4, C-Cl in CC(C)OC(=O)CCl 76.5; ΔH 152.9 - 150.9 = 2.0 kcal/mol

C#CCCC(=O)OC=C + hydrogen sulfide (S) -> C#CCS + vinyl acetate (C=COC(C)=O); broken C-C in C#CCCC(=O)OC=C 74.8, S-H in hydrogen sulfide (S) 90.9; formed C-S in C#CCS 61.5, C-H in vinyl acetate (C=COC(C)=O) 98.3; ΔH 165.7 - 159.8 = 5.9 kcal/mol

C=COC(=O)CBr + hydrogen sulfide (S) -> C=CS + O=C(O)CBr; broken C-O in C=COC(=O)CBr 100.8, S-H in hydrogen sulfide (S) 90.9; formed C-S in C=CS 86.2, O-H in O=C(O)CBr 109.4; ΔH 191.7 - 195.6 = -3.9 kcal/mol

C=COC(=O)CC1CC1 + hydrogen fluoride (F) -> C=COC(=O)CF + cyclopropane (C1CC1); broken C-C in C=COC(=O)CC1CC1 94.5, F-H in hydrogen fluoride (F) 136.3; formed C-F in C=COC(=O)CF 103.7, C-H in cyclopropane (C1CC1) 108.7; ΔH 230.8 - 212.4 = 18.4 kcal/mol